# Vibrations (calculated, isolated molecules, harmonic)

## O[C@@H]1CS[C@@H]2[C@@H]1CC[C@@H]2OC(F)(F)F, C8H11F3O2S

Harmonic vibrations (cm^-1): 40, 51, 56, 95, 130, 168, 193, 237, 255, 290, 344, 385, 417, 453, 476, 527, 560, 598, 630, 649, 669, 729, 786, 798, 823, 854, 896, 908, 916, 974, 995, 1002, 1037, 1066, 1082, 1113, 1147, 1157, 1180, 1183, 1205, 1240, 1258, 1267, 1272, 1285, 1309, 1310, 1327, 1334, 1349, 1361, 1408, 1432, 1436, 1483, 1486, 1514, 3025, 3038, 3053, 3062, 3072, 3081, 3115, 3118, 3122, 3138, 3850
Zero-point energy: 507.3 kJ/mol
Entropy at 298.15 K (vibrations below 60 cm^-1 counted as 60): 475.5 J/(mol K)
Rotational constants (GHz): 1.152, 0.416, 0.345

## O[C@@H]1CS[C@@H]2[C@@H]1CC[C@H]2OC(F)(F)F, C8H11F3O2S

Harmonic vibrations (cm^-1): 28, 48, 74, 98, 127, 158, 186, 222, 256, 317, 344, 359, 412, 460, 478, 499, 552, 572, 632, 646, 666, 686, 770, 778, 852, 860, 895, 917, 937, 970, 997, 1020, 1073, 1076, 1103, 1120, 1142, 1171, 1184, 1189, 1201, 1239, 1255, 1260, 1275, 1284, 1308, 1322, 1326, 1334, 1345, 1359, 1408, 1433, 1435, 1485, 1492, 1516, 3012, 3030, 3064, 3065, 3073, 3082, 3085, 3117, 3120, 3138, 3849
Zero-point energy: 507.1 kJ/mol
Entropy at 298.15 K (vibrations below 60 cm^-1 counted as 60): 476.1 J/(mol K)
Rotational constants (GHz): 1.242, 0.350, 0.304

## O[C@@H]1CS[C@@H]2[C@H]1CC[C@@H]2OC(F)(F)F, C8H11F3O2S

Harmonic vibrations (cm^-1): 13, 55, 70, 132, 163, 196, 207, 248, 304, 331, 383, 434, 437, 450, 491, 530, 572, 631, 657, 660, 680, 687, 748, 772, 832, 877, 888, 913, 936, 943, 983, 1026, 1054, 1059, 1094, 1115, 1124, 1163, 1176, 1182, 1203, 1225, 1245, 1269, 1284, 1300, 1301, 1316, 1322, 1332, 1340, 1354, 1372, 1422, 1431, 1481, 1498, 1514, 3050, 3059, 3062, 3066, 3078, 3091, 3105, 3125, 3132, 3135, 3754
Zero-point energy: 508.9 kJ/mol
Entropy at 298.15 K (vibrations below 60 cm^-1 counted as 60): 463.3 J/(mol K)
Rotational constants (GHz): 1.246, 0.387, 0.352

## O[C@@H]1CS[C@@H]2[C@H]1CC[C@H]2OC(F)(F)F, C8H11F3O2S

Harmonic vibrations (cm^-1): 35, 53, 74, 114, 177, 184, 208, 254, 280, 349, 371, 421, 440, 457, 478, 502, 600, 629, 651, 656, 700, 750, 754, 806, 832, 862, 877, 913, 932, 940, 969, 1012, 1045, 1058, 1075, 1078, 1111, 1147, 1174, 1186, 1198, 1217, 1242, 1268, 1270, 1293, 1307, 1318, 1324, 1330, 1331, 1360, 1364, 1406, 1431, 1478, 1488, 1507, 3062, 3063, 3070, 3083, 3100, 3114, 3118, 3131, 3134, 3137, 3761
Zero-point energy: 508.8 kJ/mol
Entropy at 298.15 K (vibrations below 60 cm^-1 counted as 60): 464.5 J/(mol K)
Rotational constants (GHz): 1.245, 0.357, 0.347